Conformers (calculated, gas phase, atoms numbered as in the SMILES, hydrogens last, from a machine-learned potential, ±0.004 eV)

CP(C)c1ncc(C(C)(C)C)s1:

conformer: shape, ΔE (eV)
1: C1-P2-C4-N5 50°; C6-C7-C8-C9 0°, 0.000
2: C1-P2-C4-N5 36°; C6-C7-C8-C9 -3°, 0.003
3: C1-P2-C4-N5 1°; C6-C7-C8-C9 -123°, 0.016

CC(=O)c1ccccc1/N=N/[C@H]1CCc2nccnc21:

1: C1-C2-C4-C5 -154°; C8-C9-N10-N11 37°; N10-N11-C12-C13 137°, 0.000
2: C1-C2-C4-C5 152°; C8-C9-N10-N11 -37°; N10-N11-C12-C13 123°, 0.023
3: C1-C2-C4-C5 -144°; C8-C9-N10-N11 -24°; N10-N11-C12-C13 123°, 0.034

CCC(=O)O/N=C\[S@](C)=O:

1: C1-C2-C3-O4 -2°; C2-C3-O5-N6 2°; C3-O5-N6-C7 -178°; N6-C7-S8-C9 -76°, 0.000
2: C1-C2-C3-O4 -1°; C2-C3-O5-N6 -179°; C3-O5-N6-C7 -173°; N6-C7-S8-C9 -79°, 0.012
3: C1-C2-C3-O4 -5°; C2-C3-O5-N6 178°; C3-O5-N6-C7 -177°; N6-C7-S8-C9 -78°, 0.013
4: C1-C2-C3-O4 -101°; C2-C3-O5-N6 6°; C3-O5-N6-C7 -179°; N6-C7-S8-C9 -76°, 0.045
5: C1-C2-C3-O4 98°; C2-C3-O5-N6 -1°; C3-O5-N6-C7 -178°; N6-C7-S8-C9 -76°, 0.047

C#Cc1cc(C(C)C)no1:

1: C4-C5-C6-C7 61°, 0.000
2: C4-C5-C6-C7 -118°, 0.043